Computed heats of reaction (gas phase, 298.15 K, from a machine-learned potential, ±0.7 kcal/mol):

reaction: type, heat of reaction (kcal/mol)
- N#CC(Cl)C1NC1OC(F)(F)F + Cl ⇌ N#CCC1NC1OC(F)(F)F + ClCl: reverse of the chlorination of a saturated carbon, 23.1
- NC(=O)CC1NC1OC(F)(F)F ⇌ N#CCC1NC1OC(F)(F)F + O: reverse of the addition of water to the C≡N bond, 19.5
- N#CCC1(Cl)NC1OC(F)(F)F + Cl ⇌ N#CCC1NC1OC(F)(F)F + ClCl: reverse of the chlorination of a saturated carbon, 26.7
- CC#N + CC1NC1OC(F)(F)F ⇌ N#CCC1NC1OC(F)(F)F + C: reverse of the exchange of groups with methane, 0.2
- C#N + CCC1NC1OC(F)(F)F ⇌ N#CCC1NC1OC(F)(F)F + C: reverse of the exchange of groups with methane, -7.8
- O=C(CCl)NC1CCCC(S)C1 + Cl ⇌ CC(=O)NC1CCCC(S)C1 + ClCl: reverse of the chlorination of a saturated carbon, 27.3
- CC(=O)NC1CCCC(S)(Cl)C1 + Cl ⇌ CC(=O)NC1CCCC(S)C1 + ClCl: reverse of the chlorination of a saturated carbon, 29.7
- CC(=O)O + NC1CCCC(S)C1 ⇌ CC(=O)NC1CCCC(S)C1 + O: reverse of the hydrolysis of the C(=O)-N bond, -5.3
- CC + O=CNC1CCCC(S)C1 ⇌ CC(=O)NC1CCCC(S)C1 + C: reverse of the exchange of groups with methane, -8.8
- CN(C)COC(=O)C(N)O + Cl ⇌ CN(C)COC(=O)C(N)Cl + O: reverse of the exchange of chlorine for hydroxyl, -1.9
- CC(=O)OCN(C)C + NCCl ⇌ CN(C)COC(=O)C(N)Cl + C: reverse of the exchange of groups with methane, -1.8
- CN(C)CO + NC(Cl)C(=O)O ⇌ CN(C)COC(=O)C(N)Cl + O: reverse of the hydrolysis of the C(=O)-O bond, -5.4
- CC(N)Cl + CN(C)COC=O ⇌ CN(C)COC(=O)C(N)Cl + C: reverse of the exchange of groups with methane, -4.8
- CN(C)C(Cl)OC(=O)C(N)Cl + Cl ⇌ CN(C)COC(=O)C(N)Cl + ClCl: reverse of the chlorination of a saturated carbon, 29.6
- CN(CCl)COC(=O)C(N)Cl + Cl ⇌ CN(C)COC(=O)C(N)Cl + ClCl: reverse of the chlorination of a saturated carbon, 31.5
- C=CCC(O)C=C + CSCC(=O)O ⇌ C=CCC(C=C)OC(=O)CSC + O: reverse of the hydrolysis of the C(=O)-O bond, -3.4
- C=CCC(C=C)OC(=O)CS(C)=O + O ⇌ C=CCC(C=C)OC(=O)CSC + OO: reverse of the oxidation of the sulfur atom with hydrogen peroxide, 51.3
- C=CCC(OC(=O)CSC)C(C)O ⇌ C=CCC(C=C)OC(=O)CSC + O: reverse of the addition of water to the C=C bond, 12.7
- C=CCC(OC(=O)CSC)C(Br)CBr ⇌ C=CCC(C=C)OC(=O)CSC + BrBr: reverse of the addition of bromine to the C=C bond, 30.9
- C=CCC(C=C)OC(=O)CSCCl + Cl ⇌ C=CCC(C=C)OC(=O)CSC + ClCl: reverse of the chlorination of a saturated carbon, 27.0
- C=CCC(C=C)OC(=O)C(Cl)SC + Cl ⇌ C=CCC(C=C)OC(=O)CSC + ClCl: reverse of the chlorination of a saturated carbon, 25.6
- C=CCC(CC)OC(=O)CSC ⇌ C=CCC(C=C)OC(=O)CSC + [H][H]: reverse of the hydrogenation of the C=C bond, 31.8
- C=CC + C=CCCOC(=O)CSC ⇌ C=CCC(C=C)OC(=O)CSC + C: reverse of the exchange of groups with methane, -4.4
- CC(=O)OCNC(=O)CF ⇌ CC(=O)OC=NC(=O)CF + [H][H]: reverse of the hydrogenation of the C=N bond, 36.2
- CC(=O)OC=NC(=O)C(F)Cl + Cl ⇌ CC(=O)OC=NC(=O)CF + ClCl: reverse of the chlorination of a saturated carbon, 27.6
- CC(=O)N=COC(C)=O + CF ⇌ CC(=O)OC=NC(=O)CF + C: reverse of the exchange of groups with methane, -0.9
- CC(=O)O + O=C(CF)N=CO ⇌ CC(=O)OC=NC(=O)CF + O: reverse of the hydrolysis of the C(=O)-O bond, 10.7
- O=C(CF)N=COC(=O)CCl + Cl ⇌ CC(=O)OC=NC(=O)CF + ClCl: reverse of the chlorination of a saturated carbon, 21.0
- CS(=O)(=O)c1cccc2cc(C(=O)OCCl)[nH]c12 + Cl ⇌ COC(=O)c1cc2cccc(S(C)(=O)=O)c2[nH]1 + ClCl: reverse of the chlorination of a saturated carbon, 27.9
- COC(=O)c1cc2ccc([N+](=O)[O-])c(S(C)(=O)=O)c2[nH]1 + O ⇌ COC(=O)c1cc2cccc(S(C)(=O)=O)c2[nH]1 + O[N+](=O)[O-]: reverse of the nitration of the aromatic ring with nitric acid, 22.9
- COC(=O)c1cc2cc(Cl)cc(S(C)(=O)=O)c2[nH]1 + Cl ⇌ COC(=O)c1cc2cccc(S(C)(=O)=O)c2[nH]1 + ClCl: reverse of the chlorination of the aromatic ring, 28.0
- CO + CS(=O)(=O)c1cccc2cc(C(=O)O)[nH]c12 ⇌ COC(=O)c1cc2cccc(S(C)(=O)=O)c2[nH]1 + O: reverse of the hydrolysis of the C(=O)-O bond, -5.2
- COC(=O)c1cc2c([N+](=O)[O-])ccc(S(C)(=O)=O)c2[nH]1 + O ⇌ COC(=O)c1cc2cccc(S(C)(=O)=O)c2[nH]1 + O[N+](=O)[O-]: reverse of the nitration of the aromatic ring with nitric acid, 28.3
- COC=O + Cc1cc2cccc(S(C)(=O)=O)c2[nH]1 ⇌ COC(=O)c1cc2cccc(S(C)(=O)=O)c2[nH]1 + C: reverse of the exchange of groups with methane, -8.5
- COC(=O)c1cc2c(Cl)ccc(S(C)(=O)=O)c2[nH]1 + Cl ⇌ COC(=O)c1cc2cccc(S(C)(=O)=O)c2[nH]1 + ClCl: reverse of the chlorination of the aromatic ring, 29.5
- COC(=O)c1cc2cccc(S(=O)(=O)CCl)c2[nH]1 + Cl ⇌ COC(=O)c1cc2cccc(S(C)(=O)=O)c2[nH]1 + ClCl: reverse of the chlorination of a saturated carbon, 23.4